# Isomers (computed, isolated molecules, 298.15 K, machine-learned potential, ±1.3 kJ/mol)

## C14H27N2O3PSi

isomer	enthalpy above the lowest of these (kJ/mol)
C[P@@](CC(N)=O)[C@@H]1CCC[C@](C(=O)C(N)=O)([Si](C)(C)C)C1	11.4
C[P@@](CC(N)=O)[C@H]1CCC[C@@](C(=O)C(N)=O)([Si](C)(C)C)C1	0.0
C[P@@](CC(N)=O)[C@@H]1CCC[C@@](C(=O)C(N)=O)([Si](C)(C)C)C1	19.3
C[P@@](CC(N)=O)[C@H]1CCC[C@](C(=O)C(N)=O)([Si](C)(C)C)C1	22.8

## C12H21N

isomer	enthalpy above the lowest of these (kJ/mol)
C1C[C@@H]2CCC[C@@]23CCNC[C@H]3C1	8.3
C1C[C@@H]2CCC[C@@]23CCNC[C@@H]3C1	0.0
C1C[C@@H]2CCC[C@]23CCNC[C@@H]3C1	3.2
C1C[C@@H]2CCC[C@]23CCNC[C@H]3C1	73.3

## C5H14S2Si

isomer	enthalpy above the lowest of these (kJ/mol)
CSSC[Si](C)(C)C	0.0
CC(C)CSSC[SiH3]	120.4
C[Si](C)(C)CSCS	22.7